**Bonds broken and formed, calculated (isolated molecules, 298.15 K, bond dissociation enthalpies in kJ/mol, machine-learned potential, ±3 kJ/mol)**

Cc1cccc(C(=O)CC2CC2)c1 + CCl (chloromethane) → CCC(=O)c1cccc(C)c1 + ClC1CC1 (chlorocyclopropane); broken C-C in Cc1cccc(C(=O)CC2CC2)c1 388.7, C-Cl in CCl (chloromethane) 349.7; formed C-C in CCC(=O)c1cccc(C)c1 355.2, C-Cl in ClC1CC1 (chlorocyclopropane) 383.8; ΔH 738.4 - 739.0 = -0.6 kJ/mol